## Bond dissociation enthalpy by substituent (calculated, gas phase, 298.15 K, from a machine-learned potential, ±0.5 kcal/mol)

substituent: molecule | product | bond dissociation enthalpy (kcal/mol)
- H: COCc1ccc(C(F)(F)F)cc1 | C[O] + [CH2]c1ccc(C(F)(F)F)cc1 | 72.7
- chloro: FC(F)(F)c1ccc(COCCl)cc1 | [CH2]c1ccc(C(F)(F)F)cc1 + [O]CCl | 73.2
- 2-oxopropyl: CC(=O)CCOCc1ccc(C(F)(F)F)cc1 | CC(=O)CC[O] + [CH2]c1ccc(C(F)(F)F)cc1 | 74.4
- cyanomethyl: N#CCCOCc1ccc(C(F)(F)F)cc1 | N#CCC[O] + [CH2]c1ccc(C(F)(F)F)cc1 | 74.0
- cyclobutyl: FC(F)(F)c1ccc(COCC2CCC2)cc1 | [CH2]c1ccc(C(F)(F)F)cc1 + [O]CC1CCC1 | 72.8
- ethynyl: C#CCOCc1ccc(C(F)(F)F)cc1 | C#CC[O] + [CH2]c1ccc(C(F)(F)F)cc1 | 74.4

- methoxycarbonyl: methoxycarbonylbenzene, COC(=O)c1ccccc1 | COC(=O)c1c[c]ccc1 + [H] | 112.9
- 4-methylphenyl: (4-methylphenyl)benzene, Cc1ccc(-c2ccccc2)cc1 | Cc1ccc(-c2c[c]ccc2)cc1 + [H] | 112.5
- 4-nitrophenyl: (4-nitrophenyl)benzene, O=[N+]([O-])c1ccc(-c2ccccc2)cc1 | O=[N+]([O-])c1ccc(-c2c[c]ccc2)cc1 + [H] | 112.9
- 4-cyanophenyl: (4-cyanophenyl)benzene, N#Cc1ccc(-c2ccccc2)cc1 | N#Cc1ccc(-c2c[c]ccc2)cc1 + [H] | 112.9
- dimethylphosphoryl: dimethylphosphorylbenzene, CP(C)(=O)c1ccccc1 | CP(C)(=O)c1c[c]ccc1 + [H] | 112.7
- cyano: benzonitrile, N#Cc1ccccc1 | N#Cc1c[c]ccc1 + [H] | 113.4
- nitroamino: nitroaminobenzene, O=[N+]([O-])Nc1ccccc1 | O=[N+]([O-])Nc1c[c]ccc1 + [H] | 113.2
- formyl: benzaldehyde, O=Cc1ccccc1 | O=Cc1c[c]ccc1 + [H] | 112.9

- hydroxy: N#CC(Br)CO | N#C[CH]Br + [CH2]O | 79.6
- mercapto: N#CC(Br)CS | N#C[CH]Br + [CH2]S | 75.9
- 4-fluorophenyl: N#CC(Br)Cc1ccc(F)cc1 | N#C[CH]Br + [CH2]c1ccc(F)cc1 | 70.4
- 4-methoxyphenyl: COc1ccc(CC(Br)C#N)cc1 | [CH2]c1ccc(OC)cc1 + N#C[CH]Br | 70.7
- acetyl: CC(=O)CC(Br)C#N | [CH2]C(C)=O + N#C[CH]Br | 76.0
- H: CC(Br)C#N | [CH3] + N#C[CH]Br | 82.6
- nitro: N#CC(Br)C[N+](=O)[O-] | N#C[CH]Br + [CH2][N+](=O)[O-] | 77.7
- fluoro: N#CC(Br)CF | N#C[CH]Br + [CH2]F | 81.3